**Calculated heats of reaction (gas phase, 298.15 K, from a machine-learned potential, ±0.03 eV)**

reaction                                                                  type                                                 heat of reaction (eV)
CSC(COC(C)=O)C(=O)NCCN + C -> CC + CSC(COC=O)C(=O)NCCN                    exchange of groups with methane                      0.371
CSC(COC(C)=O)C(=O)NCCN + ClCl -> CSC(COC(C)=O)C(=O)NCC(N)Cl + Cl          chlorination of a saturated carbon                   -1.557
CSCC(CO)C(=O)NCN(C)C + C -> CC(=O)NCN(C)C + CSCCCO                        exchange of groups with methane                      0.265
CSCC(CO)C(=O)NCN(C)C + OO -> CN(C)CNC(=O)C(CO)CS(C)=O + O                 oxidation of the sulfur atom with hydrogen peroxide  -2.310
CSCNC(=O)C(C)CO + ClCl -> CSCNC(=O)C(C)(Cl)CO + Cl                        chlorination of a saturated carbon                   -1.287
CSCNC(=O)C(C)CO -> CSCNC(=O)C(C)C=O + [H][H]                              loss of hydrogen from the alcohol                    0.858
CSCNC(=O)C(CN(C)C)C(C)(C)C + C -> CC(CN(C)C)C(C)(C)C + CSCNC=O            exchange of groups with methane                      0.484
CSCNC(=O)C(CN(C)C)C(C)(C)C + ClCl -> CSC(Cl)NC(=O)C(CN(C)C)C(C)(C)C + Cl  chlorination of a saturated carbon                   -1.224
CSCNC(=O)C(CN)C1CC1 + [H][H] -> CSCNC(=O)C(CN)C(C)C                       opening of the three-membered ring with hydrogen     -1.608
CSCNC(=O)C(CN)C1CC1 + ClCl -> NCC(C(=O)NCSCCl)C1CC1 + Cl                  chlorination of a saturated carbon                   -1.202
N#CCC(C(=O)O)C(=O)NCCN -> N#CCCC(=O)NCCN + O=C=O                          loss of carbon dioxide                               -0.420
N#CCC(C(=O)O)C(=O)NCCN + CO -> COC(=O)C(CC#N)C(=O)NCCN + O                esterification with methanol                         -0.245